# Computed geometry (gas phase, Å, at the energy minimum)

16
C5H9ClO
C -0.7010 0.2695 1.0542
C -1.0674 1.5447 0.2634
C -0.2505 0.9887 -0.9254
H 1.4261 -2.9509 0.4785
C 0.7658 -1.3444 -0.3473
H -0.4634 0.3597 2.1102
H -2.1210 1.7554 0.1007
H 0.3568 1.6764 -1.5068
O 1.2752 -2.0386 0.7362
H -0.8791 0.4089 -1.6023
H -1.4533 -0.5091 0.9227
H -0.5902 2.4242 0.6915
H 1.3907 0.5169 0.4476
Cl 1.9532 -1.3372 -1.7240
H -0.1158 -1.8278 -0.7700
C 0.4740 0.0635 0.0708

Structure: O[C@H](Cl)C1CCC1

11
C3H5ClO2
O -0.3420 -1.5338 -1.3611
C 0.5247 0.2981 -0.1336
H -0.6225 1.1443 1.5378
C 0.0343 -1.1274 -0.0961
H -0.9415 -0.8636 -1.7086
H 0.7310 2.2214 0.8955
H 0.8140 -1.8004 0.2457
O -0.4450 1.2423 -0.5783
Cl -1.3233 -1.3374 1.0730
H 1.4879 0.3884 -0.6254
C 0.0823 1.3681 0.7511

Structure: O[C@H](Cl)[C@@H]1CO1

16
C7H6Cl2O
C 0.0361 0.5032 -1.1848
C -1.5487 0.4469 1.0993
H 0.6556 0.5285 -2.0715
H -1.4456 1.8406 -1.9932
C 0.4241 -0.2616 -0.0893
C -0.3719 -0.2890 1.0513
H -2.1753 0.4332 1.9782
H -0.0721 -0.8888 1.8970
H 1.9555 -1.3082 -1.1666
C -1.9178 1.2100 -0.0006
Cl -3.3800 2.1326 0.0570
C -1.1364 1.2448 -1.1480
Cl 3.0889 0.0812 0.3191
H 2.5146 -2.5475 0.6863
O 1.6628 -2.1043 0.7115
C 1.7102 -1.0215 -0.1458

Structure: O[C@H](Cl)c1ccc(Cl)cc1

13
C5H5ClOS
H 1.5384 -2.3117 -1.2244
C -0.6201 1.0826 1.3111
C 0.8206 -1.5364 -1.0074
H -0.4173 2.6483 0.2246
H -1.4227 0.6756 1.9177
C 0.7981 -0.7897 0.2010
O -1.0774 2.2961 0.8303
Cl 0.7502 1.3105 2.4690
S -1.1234 0.1058 -1.2327
H -0.3701 -1.5422 -2.8567
H 1.4903 -0.9239 1.0167
C -0.2022 0.1415 0.2236
C -0.1643 -1.1566 -1.8729

Structure: O[C@H](Cl)c1cccs1

9
CH5ClOSi
Cl 1.1716 0.2835 -1.7605
H -0.4233 -1.2017 -0.9392
O -1.2745 0.6729 -0.7909
H -0.6136 -0.4251 2.0580
Si 0.4688 -0.0533 1.1289
H -1.6394 0.5671 -1.6737
H 1.5929 -0.9943 1.2591
C -0.1878 -0.1801 -0.6423
H 0.9053 1.3310 1.3606

Structure: O[C@H]([SiH3])Cl

15
C3H9NOS
H 1.1144 -1.7038 0.0277
H 2.1359 -0.5030 0.8452
C 0.4241 0.9240 -0.4736
H 1.4798 1.2020 -0.4280
H -1.3574 -1.2341 -0.0810
C 1.1421 -0.9477 0.8228
H -1.3803 -0.8795 1.6541
H -1.0184 -0.0577 -2.1270
H -1.9178 0.3530 0.5088
H 0.9643 -1.4375 1.7778
O -0.4178 2.0382 -0.3972
H -0.4128 2.4570 -1.2611
S 0.3026 0.1509 -2.1750
N 0.1448 0.0865 0.6357
C -1.2036 -0.4484 0.6709

Structure: CN(C)[C@H](O)S